Bond strengths of N#CCC(=O)NCCN (computed, gas phase, 298.15 K, ±0.02 eV)

bond: radicals formed; bond dissociation enthalpy (eV)
C-C: [C]#N + [CH2]C(=O)NCCN; 5.066
N-H: N#CCC(=O)[N]CCN + hydrogen atom ([H]); 4.800
C-N: N#CCC([NH])=O + [CH2]CN; 4.416
C-N: N#CC[C]=O + [NH]CCN; 4.411
N-H: N#CCC(=O)NCC[NH] + hydrogen atom ([H]); 4.364
C-H: N#CCC(=O)N[CH]CN + hydrogen atom ([H]); 4.026
C-H: N#CCC(=O)NC[CH]N + hydrogen atom ([H]); 3.970
C-H: N#C[CH]C(=O)NCCN + hydrogen atom ([H]); 3.967
C-N: [CH2]CNC(=O)CC#N + amino radical ([NH2]); 3.819
C-C: [CH2]C#N + NCCN[C]=O; 3.487
C-C: [CH2]NC(=O)CC#N + [CH2]N; 3.396